# Deprotonation enthalpies of CCc1cc(C#N)oc1N (calculated, isolated molecules, 298.15 K, ±0.5 kcal/mol)

| ion formed | atom | deprotonation enthalpy (kcal/mol) |
| --- | --- | --- |
| CCc1cc(C#N)oc1[NH-] | N | 343.0 |